Reaction energies, computed (isolated molecules, 298.15 K, machine-learned potential, ±3 kJ/mol)

{"reaction": "COOc1ccc(C=O)cc1 + ClCl = COOc1ccc(C=O)cc1Cl + Cl", "type": "chlorination of the aromatic ring", "heat_of_reaction_kj_per_mol": -113}
{"reaction": "COOc1ccc(C=O)cc1 + ClCl = COOc1ccc(C=O)c(Cl)c1 + Cl", "type": "chlorination of the aromatic ring", "heat_of_reaction_kj_per_mol": -114}
{"reaction": "COOc1ccc(N)cc1 + O[N+](=O)[O-] = COOc1ccc(N)c([N+](=O)[O-])c1 + O", "type": "nitration of the aromatic ring with nitric acid", "heat_of_reaction_kj_per_mol": -134}
{"reaction": "COOc1ccc(N)cc1 + ClCl = COOc1ccc(N)c(Cl)c1 + Cl", "type": "chlorination of the aromatic ring", "heat_of_reaction_kj_per_mol": -127}